Calculated vibrations (isolated molecules, harmonic)

C/C=C(/O)CC(F)(F)F, C5H7F3O

Frequencies (harmonic, cm-1): 43, 71, 124, 156, 242, 245, 318, 382, 395, 454, 508, 534, 544, 563, 699, 821, 854, 867, 934, 1015, 1062, 1100, 1137, 1179, 1222, 1270, 1299, 1324, 1380, 1423, 1455, 1478, 1490, 1510, 1749, 3040, 3094, 3097, 3128, 3142, 3155, 3828
Zero-point energy: 313 kJ/mol
Entropy at 298.15 K (vibrations below 60 cm^-1 counted as 60): 399.9 J/(mol K)
Rotational constants (GHz): 2.319, 1.225, 0.958

C/C=C(\O)CC(F)(F)F, C5H7F3O

Frequencies (harmonic, cm-1): 45, 77, 112, 146, 246, 256, 319, 326, 342, 419, 522, 543, 557, 630, 709, 808, 854, 862, 935, 1013, 1061, 1102, 1126, 1190, 1213, 1288, 1305, 1341, 1382, 1400, 1429, 1468, 1500, 1501, 1769, 3040, 3067, 3097, 3143, 3147, 3187, 3849
Zero-point energy: 313 kJ/mol
Entropy at 298.15 K (vibrations below 60 cm^-1 counted as 60): 402.0 J/(mol K)
Rotational constants (GHz): 3.323, 0.910, 0.844

C/N=C(\C[Si](C)(C)C)C1CC1, C9H19NSi

Frequencies (harmonic, cm-1): 22, 47, 86, 99, 114, 156, 162, 166, 191, 198, 205, 210, 217, 226, 262, 344, 357, 425, 552, 605, 655, 676, 679, 696, 710, 717, 766, 787, 803, 831, 837, 868, 877, 880, 915, 932, 1018, 1056, 1087, 1092, 1101, 1132, 1140, 1152, 1172, 1215, 1228, 1257, 1288, 1289, 1296, 1427, 1432, 1454, 1455, 1458, 1461, 1462, 1471, 1472, 1478, 1498, 1499, 1519, 1697, 3009, 3024, 3026, 3026, 3032, 3074, 3094, 3106, 3107, 3110, 3110, 3112, 3116, 3123, 3142, 3149, 3178, 3237, 3252
Zero-point energy: 686 kJ/mol
Entropy at 298.15 K (vibrations below 60 cm^-1 counted as 60): 510.6 J/(mol K)
Rotational constants (GHz): 1.301, 0.650, 0.529

C1CO[C@@H](OC[C@@H]2CCC[C@H]3SCC[C@@H]3CO2)C1, C14H24O3S

Frequencies (harmonic, cm-1): 16, 27, 44, 61, 92, 101, 110, 140, 173, 186, 202, 222, 257, 276, 295, 337, 362, 389, 403, 459, 473, 506, 520, 534, 590, 602, 646, 700, 722, 781, 782, 827, 855, 862, 863, 882, 917, 938, 942, 950, 966, 968, 972, 987, 995, 1026, 1055, 1058, 1073, 1096, 1100, 1113, 1116, 1136, 1141, 1153, 1157, 1164, 1175, 1205, 1208, 1215, 1232, 1240, 1255, 1263, 1267, 1291, 1298, 1305, 1316, 1326, 1337, 1342, 1346, 1357, 1363, 1368, 1372, 1390, 1400, 1404, 1410, 1416, 1420, 1440, 1480, 1486, 1491, 1494, 1503, 1504, 1504, 1509, 1525, 1538, 2982, 3003, 3016, 3024, 3026, 3032, 3034, 3042, 3048, 3049, 3055, 3066, 3070, 3075, 3076, 3078, 3080, 3083, 3088, 3090, 3097, 3124, 3132, 3146
Zero-point energy: 980 kJ/mol
Entropy at 298.15 K (vibrations below 60 cm^-1 counted as 60): 562.6 J/(mol K)
Rotational constants (GHz): 0.990, 0.150, 0.144

C[C@@H](c1ccsn1)[C@H]1C[C@@H](/N=N/c2ncnnc2C=O)C1, C13H14N6OS

Frequencies (harmonic, cm-1): 6, 17, 20, 28, 39, 62, 76, 112, 140, 169, 188, 192, 208, 213, 239, 284, 325, 333, 375, 393, 420, 427, 470, 490, 493, 554, 604, 614, 629, 681, 702, 712, 720, 767, 784, 800, 815, 851, 851, 858, 897, 925, 931, 945, 960, 981, 988, 1019, 1030, 1038, 1071, 1078, 1088, 1105, 1112, 1137, 1140, 1162, 1190, 1229, 1230, 1238, 1252, 1266, 1287, 1304, 1310, 1340, 1348, 1355, 1376, 1394, 1397, 1410, 1448, 1454, 1477, 1500, 1502, 1508, 1540, 1556, 1579, 1603, 1763, 2993, 3026, 3039, 3060, 3067, 3073, 3087, 3115, 3126, 3137, 3140, 3213, 3223, 3250
Zero-point energy: 698 kJ/mol
Entropy at 298.15 K (vibrations below 60 cm^-1 counted as 60): 601.6 J/(mol K)
Rotational constants (GHz): 0.668, 0.116, 0.115

COCC(=O)NCN, C4H10N2O2

Frequencies (harmonic, cm-1): 58, 66, 106, 127, 159, 229, 260, 342, 380, 469, 492, 504, 638, 697, 838, 887, 976, 1023, 1040, 1074, 1140, 1164, 1189, 1235, 1257, 1258, 1304, 1396, 1405, 1417, 1479, 1492, 1500, 1502, 1520, 1566, 1670, 1742, 3005, 3012, 3053, 3067, 3084, 3137, 3148, 3511, 3599, 3638
Zero-point energy: 406 kJ/mol
Entropy at 298.15 K (vibrations below 60 cm^-1 counted as 60): 402.6 J/(mol K)
Rotational constants (GHz): 4.515, 1.021, 0.892